## Reaction enthalpies from bond strengths, calculated (isolated molecules, 298.15 K, bond dissociation enthalpies in kJ/mol, from a machine-learned potential, ±2 kJ/mol)

CC(C)C(C)CC(C)(C)C + chlorine, ClCl -> CC(C)C(C)(Cl)CC(C)(C)C + hydrogen chloride, Cl
Broken: C-H in CC(C)C(C)CC(C)(C)C 393.9, Cl-Cl in chlorine, ClCl 242.0
Formed: C-Cl in CC(C)C(C)(Cl)CC(C)(C)C 329.8, H-Cl in hydrogen chloride, Cl 431.1
ΔH = 635.9 - 760.9 = -125.0 kJ/mol